**Computed bonds broken and formed (gas phase, 298.15 K, bond dissociation enthalpies in kJ/mol, machine-learned potential, ±2 kJ/mol)**

C=C(C#CC)C1CO1 + methane, C → CC#CC + vinyloxirane, C=CC1CO1; broken C-C in C=C(C#CC)C1CO1 569.2, C-H in methane, C 438.0; formed C-C in CC#CC 523.6, C-H in vinyloxirane, C=CC1CO1 458.0; ΔH 1007.2 - 981.6 = 25.6 kJ/mol